# Calculated bond dissociation enthalpies (gas phase, 298.15 K, some bonds left out, ±2 kJ/mol)

## N#CC1CCCCC1=O

bond: radicals formed | bond dissociation enthalpy (kJ/mol)
- C-C: [C]#N + O=C1[CH]CCCC1 | 459.1
- C-H: N#CC1[CH]CCCC1=O + hydrogen atom ([H]) | 419.4
- C-H: N#CC1C[CH]CCC1=O + hydrogen atom ([H]) | 418.1
- C-H: N#CC1CC[CH]CC1=O + hydrogen atom ([H]) | 414.5
- C-H: N#CC1CCC[CH]C1=O + hydrogen atom ([H]) | 385.0
- C-H: N#C[C]1CCCCC1=O + hydrogen atom ([H]) | 364.4

## CCC(C)CSC

- C-H: [CH2]C(CC)CSC + hydrogen atom ([H]) | 424.4
- C-H: [CH2]CC(C)CSC + hydrogen atom ([H]) | 421.7
- C-H: C[CH]C(C)CSC + hydrogen atom ([H]) | 413.6
- C-H: CC[C](C)CSC + hydrogen atom ([H]) | 399.1
- C-H: [CH2]SCC(C)CC + hydrogen atom ([H]) | 390.5
- C-H: CCC(C)[CH]SC + hydrogen atom ([H]) | 386.8
- C-C: methyl radical ([CH3]) + [CH2]C(C)CSC | 373.6
- C-C: CC[CH]CSC + methyl radical ([CH3]) | 363.2
- C-C: ethyl radical ([CH2]C) + C[CH]CSC | 358.1
- C-C: C[CH]CC + [CH2]SC | 334.6
- C-S: [CH2]C(C)CC + C[S] | 305.6
- C-S: CCC(C)C[S] + methyl radical ([CH3]) | 304.7

## CBc1ccc(N)cc1

- C-B: [BH]C + Nc1cc[c]cc1 | 510.6
- C-B: methyl radical ([CH3]) + [BH]c1ccc(N)cc1 | 437.1
- C-H: [CH2]Bc1ccc(N)cc1 + hydrogen atom ([H]) | 397.3
- N-H: CBc1ccc([NH])cc1 + hydrogen atom ([H]) | 387.6